One bond to hydrogen stretched or pressed: computed positions (Å) and forces (kcal/mol/Å, ±0.2); atoms in the order of the SMILES, hydrogens last

molecule,bond,relaxed length (Å),length (Å),"force on H, away from its neighbour (kcal/mol/Å)",energy above the relaxed shape (kcal/mol)
C=C[C@@H](C)S/C=C/C#N,C4–H16,1.088,0.957,147.9,8.5
C[S@@](=O)NC(=O)NC(F)F,N7–H15,1.006,1.107,-77.5,4.3

C=C[C@@H](C)S/C=C/C#N:

atom x y z Fx Fy Fz
C1 -0.457 1.571 1.642 0.1 0.1 0.0
C2 0.285 1.448 0.541 0.3 0.4 0.0
C3 -0.237 0.926 -0.754 0.9 -2.5 -0.7
C4 0.002 1.894 -1.906 67.4 -120.6 -26.4
S5 0.612 -0.630 -1.214 -0.5 -0.1 0.5
C6 0.199 -1.635 0.134 0.2 -0.2 -0.3
C7 0.404 -2.962 0.155 -0.2 0.4 0.6
C8 0.089 -3.727 1.316 -0.2 -0.3 0.2
N9 -0.168 -4.359 2.253 0.1 0.1 -0.2
H10 -0.041 1.959 2.559 -0.1 0.0 -0.1
H11 -1.504 1.294 1.646 0.0 -0.1 0.0
H12 1.334 1.726 0.552 -0.4 -0.1 0.0
H13 -1.301 0.703 -0.668 0.3 0.2 0.0
H14 -0.365 1.483 -2.845 1.5 -1.9 -0.2
H15 1.066 2.106 -2.012 0.9 -2.2 -0.6
H16 -0.454 2.717 -1.731 -70.7 127.0 27.5
H17 -0.213 -1.131 1.000 0.0 0.1 0.1
H18 0.814 -3.495 -0.691 0.2 -0.2 -0.4

C[S@@](=O)NC(=O)NC(F)F:

atom x y z Fx Fy Fz
C1 0.860 1.034 2.440 -0.4 0.6 -0.1
S2 -0.692 0.190 2.187 0.4 -0.1 -0.7
O3 -1.751 1.079 2.673 -0.2 0.3 0.2
N4 -0.751 0.435 0.470 -0.2 0.1 1.1
C5 -0.085 -0.460 -0.333 -1.9 2.7 -0.7
O6 0.818 -1.153 0.090 0.8 -0.9 0.2
N7 -0.516 -0.490 -1.644 -45.8 51.8 -24.0
C8 0.230 -1.187 -2.612 -2.1 2.6 -1.4
F9 0.956 -0.328 -3.373 0.6 -0.1 -0.4
F10 -0.609 -1.812 -3.466 0.1 -0.3 -0.1
H11 1.627 0.507 1.877 0.2 -0.1 0.1
H12 0.739 2.061 2.102 0.0 -0.5 0.1
H13 1.066 0.996 3.507 0.1 -0.2 -0.1
H14 -1.658 0.791 0.200 0.3 -0.4 -0.1
H15 -1.189 0.305 -2.018 48.0 -55.3 25.4
H16 0.893 -1.898 -2.135 0.2 -0.4 0.4